Electron affinities of radicals, calculated (gas phase, 298.15 K, machine-learned potential, ±2 kJ/mol)

radical: anion; electron affinity (kJ/mol)
CC(=O)CNC(=O)O[CH]C#N: CC(=O)CNC(=O)O[CH-]C#N; 162
CC(=O)[CH]NC(=O)OCC#N: CC(=O)[CH-]NC(=O)OCC#N; 204
[CH2]C(=O)CNC(=O)OCC#N: [CH2-]C(=O)CNC(=O)OCC#N; 250
CC(=O)C[N]C(=O)OCC#N: CC(=O)C[N-]C(=O)OCC#N; 349